# Computed geometry (isolated molecules, Å, at the energy minimum)

19
C3H9NO4S2
O 1.079 2.366 1.101
H -1.819 -3.279 0.429
H 2.085 0.406 -1.626
C 2.220 0.790 -0.620
S -0.430 -1.425 0.400
H 2.170 -0.006 0.118
H -2.653 -1.838 -0.222
C -0.581 1.117 -0.442
H -0.496 0.497 1.536
H -1.323 1.914 -0.404
O 0.009 -1.582 -0.952
H -0.613 0.625 -1.410
O 0.382 -1.842 1.496
N -0.780 0.166 0.622
S 0.977 1.993 -0.283
H -2.392 -2.006 1.543
H 3.162 1.328 -0.533
C -1.994 -2.214 0.555
O 0.997 2.990 -1.310

Structure: CS(=O)(=O)CNS(C)(=O)=O

27
C9H17N
C -0.454 -0.537 -1.679
H 0.903 -2.168 -1.574
H -2.305 1.280 0.699
H -0.866 -1.030 -2.568
H 1.908 -1.848 0.510
N 0.288 0.700 -2.026
C -1.596 0.479 0.473
H -0.031 -1.212 1.894
C -1.564 0.335 -1.039
C -0.931 1.512 -1.810
H -0.496 1.248 2.131
H 2.335 0.709 2.048
H -2.563 0.071 -1.383
H -0.757 2.431 -1.248
C 0.607 -0.442 1.444
H 0.659 0.728 -2.966
C 0.311 -1.574 -0.873
C 1.254 -1.031 0.194
H 1.893 -0.270 -0.260
H -2.023 -0.430 0.910
H -0.412 -2.266 -0.427
H -1.476 1.752 -2.726
H 0.307 1.511 0.595
H 2.325 -0.937 2.679
H 1.263 0.286 3.383
C 1.694 -0.078 2.450
C -0.270 0.781 1.169

Structure: C[C@H]1CC[C@H]2CN[C@H]2CC1

27
C9H17N
H -0.157 -3.736 0.549
C 0.507 3.010 0.286
N -1.083 -2.511 -0.996
H -0.572 -1.396 1.257
H -2.577 -0.399 -0.427
C -1.170 1.170 0.052
H -1.070 -2.891 -1.934
H -1.411 0.956 1.096
H -0.041 3.624 -0.429
H -1.863 0.366 -1.837
H -1.750 2.056 -0.212
H 1.557 3.300 0.253
C -0.623 -1.104 -0.886
H 0.136 -0.876 -1.646
H 0.698 1.341 -1.032
H 2.166 1.199 1.054
H 0.722 0.811 1.962
C 0.108 -1.486 0.406
C 1.406 -0.763 0.661
C -1.647 0.006 -0.829
H 2.038 -0.856 -0.228
H 0.968 -3.156 -0.709
C 1.187 0.718 0.975
H 1.955 -1.224 1.486
C 0.061 -2.924 -0.141
H 0.127 3.241 1.284
C 0.330 1.524 -0.016

Structure: C[C@H]1CC[C@@H]2CN[C@H]2CC1

27
C9H17N
C -0.106 0.734 1.483
C -1.282 1.043 0.554
C -0.958 0.943 -0.937
H 0.731 1.401 1.245
C -0.426 -0.404 -1.426
C 1.369 -1.001 0.360
H -0.413 0.988 2.500
C 1.039 -0.623 -1.106
H -1.075 3.193 0.679
H 0.795 -1.001 2.410
H -0.232 1.724 -1.192
H -2.695 2.661 0.230
C -1.836 2.430 0.860
H 1.622 0.212 -1.495
H 2.615 -1.976 -1.844
C 1.587 -2.016 -1.474
H 2.339 -0.573 0.643
H -2.064 0.306 0.771
C 0.356 -0.723 1.449
H 0.983 -2.613 -2.158
H -0.541 -0.453 -2.513
H -0.502 -1.381 1.301
H 2.264 -2.924 0.314
N 1.469 -2.421 -0.055
H -1.870 1.185 -1.488
H -1.025 -1.221 -1.016
H -2.147 2.510 1.902

Structure: C[C@H]1CC[C@@H]2CN[C@@H]2CC1